Geometry and vibrations, computed (isolated molecules, Å, at the energy minimum)

**CC(C)[C@@H]1C[C@@H]2NCNC[C@H]21, C9H18N2**

Harmonic vibrations (cm^-1): 66, 100, 119, 214, 230, 246, 276, 299, 317, 339, 391, 427, 470, 517, 530, 560, 656, 742, 800, 832, 878, 894, 922, 924, 933, 965, 978, 989, 1020, 1042, 1064, 1102, 1118, 1131, 1152, 1174, 1183, 1195, 1204, 1234, 1237, 1245, 1278, 1305, 1318, 1342, 1345, 1358, 1375, 1394, 1403, 1409, 1418, 1429, 1471, 1482, 1493, 1495, 1498, 1500, 1506, 1511, 1516, 2979, 3002, 3006, 3024, 3026, 3029, 3032, 3048, 3050, 3088, 3096, 3101, 3107, 3110, 3121, 3123, 3480, 3515
Zero-point energy: 168.0 kcal/mol
Entropy at 298.15 K (vibrations below 60 cm^-1 counted as 60): 421.7 J/(mol K)
Rotational constants (GHz): 2.283, 0.674, 0.550

29
C9H18N2
H 1.4718 -0.6256 0.5537
H 1.4617 -3.1492 1.1116
H 0.3968 1.0529 -2.4267
H -1.1853 0.3315 -0.6047
C -0.4903 3.3173 -0.0593
C 0.4366 1.4551 -1.4143
H 0.4914 3.6885 0.2398
H -0.0607 -2.9022 1.9684
H -1.9349 2.2143 0.8793
C -0.1406 0.5516 -0.3456
N -0.9682 2.4717 1.0524
H 0.2954 -3.3518 -1.7566
H -1.1053 -2.0734 -0.1402
C 0.3767 -3.1190 0.9938
H -1.1581 4.1694 -0.1619
H 0.1379 -0.2052 2.6685
C -0.1427 1.2859 0.9868
C 0.6020 -2.3705 -1.3944
H 1.4806 1.6894 -1.1903
H -1.2524 2.5381 -1.7808
C 0.3850 -0.6807 0.4299
H 0.8844 1.6165 1.1802
C -0.0146 -2.0659 -0.0350
H 0.3079 -1.6278 -2.1367
H 0.0462 -4.1113 0.6867
N -0.3368 2.7104 -1.3844
C -0.3152 -0.0661 1.6897
H 1.6916 -2.3637 -1.3268
H -1.3610 -0.3799 1.7169

**CC(C)[C@@H]1C[C@H]2NCNC[C@@H]21, C9H18N2**

Harmonic vibrations (cm^-1): 70, 118, 132, 216, 230, 240, 274, 312, 335, 344, 389, 425, 448, 499, 562, 586, 713, 750, 786, 813, 864, 907, 917, 925, 936, 946, 975, 980, 1018, 1040, 1060, 1065, 1118, 1137, 1152, 1172, 1186, 1194, 1206, 1227, 1232, 1268, 1287, 1303, 1313, 1344, 1345, 1350, 1376, 1402, 1404, 1410, 1418, 1422, 1472, 1483, 1491, 1495, 1499, 1500, 1506, 1512, 1517, 2997, 3013, 3025, 3027, 3030, 3034, 3048, 3050, 3062, 3088, 3097, 3103, 3115, 3119, 3120, 3124, 3479, 3514
Zero-point energy: 168.2 kcal/mol
Entropy at 298.15 K (vibrations below 60 cm^-1 counted as 60): 417.8 J/(mol K)
Rotational constants (GHz): 2.098, 0.741, 0.606

29
C9H18N2
H -0.6529 0.9350 3.1119
H -1.6080 -0.6134 1.1861
H -0.8178 1.6933 -0.6378
C 0.5680 1.0221 0.8249
N 0.3628 2.1135 1.7518
C -0.5775 0.7477 -0.1377
H -0.7315 -2.0437 -2.4300
H -0.5198 -3.2928 -1.2043
H 1.6388 1.8695 -0.8847
H -1.5239 -1.8831 -0.8635
H 1.7940 -1.7959 -2.6262
C -0.8901 1.7718 2.4526
H 2.7707 -1.5133 -1.1852
H -2.7048 0.1873 0.0613
C -0.6134 -2.2178 -1.3584
H -2.4234 2.1902 1.1787
H -1.1873 2.6163 3.0701
C 1.5402 0.9210 -0.3562
H 0.3249 0.2050 -2.1170
N -2.0524 1.3758 1.6526
H 0.2251 2.9731 1.2293
C -1.7991 0.3214 0.6531
H 0.7236 -1.6889 0.2272
H 0.7099 0.1282 1.4409
C 1.8656 -1.9931 -1.5545
C 0.6184 -1.4813 -0.8424
C 0.4557 0.0195 -1.0486
H 2.5279 0.5021 -0.1741
H 1.9761 -3.0692 -1.4200

**N#Cc1ccc(/C=C/C=C\C=C\[C@@H]2CO2)cc1, C15H13NO**

Harmonic vibrations (cm^-1): 19, 31, 44, 52, 94, 111, 138, 152, 167, 192, 198, 268, 285, 355, 389, 406, 408, 457, 471, 516, 522, 553, 560, 651, 668, 731, 750, 780, 828, 842, 847, 859, 869, 872, 888, 955, 960, 974, 988, 990, 1013, 1036, 1045, 1096, 1130, 1144, 1162, 1173, 1196, 1200, 1225, 1233, 1249, 1274, 1282, 1293, 1317, 1327, 1346, 1354, 1409, 1439, 1467, 1528, 1545, 1600, 1628, 1653, 1672, 1694, 2278, 3109, 3139, 3146, 3152, 3157, 3163, 3171, 3181, 3185, 3196, 3205, 3210, 3212
Zero-point energy: 148.8 kcal/mol
Entropy at 298.15 K (vibrations below 60 cm^-1 counted as 60): 537.3 J/(mol K)
Rotational constants (GHz): 1.123, 0.124, 0.113

30
C15H13NO
C 0.0843 -1.0848 0.1133
H -3.1295 -2.2596 0.4923
N 7.2034 1.8788 -0.7000
C -5.8755 1.9899 0.4721
C -2.3630 -1.5155 0.3113
H -3.8730 2.2698 -0.3769
O -5.8299 1.6437 -0.9091
H -6.0048 3.0443 0.6793
C -1.0732 -1.9202 0.3306
H -6.4382 1.3069 1.0965
C 2.5689 -0.8000 -0.0323
C 3.7632 1.1911 -0.7270
H -0.8735 -2.9674 0.5254
C 4.9892 -0.7039 0.1394
C 6.2076 1.3047 -0.5561
C -4.6245 1.5261 -0.1359
H -0.0755 -0.0344 -0.0939
C -2.8349 -0.1691 0.0697
C 2.5773 0.4998 -0.5573
H 1.6506 0.9710 -0.8517
H 5.9285 -1.1660 0.4055
C 4.9773 0.5917 -0.3768
C 1.3417 -1.5653 0.1724
C -4.1363 0.1594 0.0866
H -2.1084 0.6101 -0.1296
H -4.8911 -0.5975 0.2716
H 1.4777 -2.6152 0.4108
H 3.8059 -2.3918 0.7036
H 3.7615 2.1905 -1.1369
C 3.7944 -1.3869 0.3033